Conformers (calculated, gas phase, atoms numbered as in the SMILES, hydrogens last, ±0.4 kJ/mol)

O=Cc1nnc(S(=O)(=O)Nc2nc[nH]n2)c(Nc2ncns2)n1

{"conformer": "1", "shape": "O1-C2-C3-N4 178°; N5-C6-S7-O8 51°; C6-S7-N10-C11 -55°; S7-N10-C11-N12 2°; C6-C16-N17-C18 -178°; hydrogen bond N17-H···O9 1.92 Å", "relative_energy_kj_per_mol": 0.0}
{"conformer": "2", "shape": "O1-C2-C3-N4 178°; N5-C6-S7-O8 50°; C6-S7-N10-C11 -55°; S7-N10-C11-N12 178°; C6-C16-N17-C18 -177°; hydrogen bond N17-H···O9 1.92 Å", "relative_energy_kj_per_mol": 0.4}
{"conformer": "3", "shape": "O1-C2-C3-N4 -2°; N5-C6-S7-O8 175°; C6-S7-N10-C11 55°; S7-N10-C11-N12 -1°; C6-C16-N17-C18 178°; hydrogen bond N17-H···O8 1.91 Å", "relative_energy_kj_per_mol": 8.4}
{"conformer": "4", "shape": "O1-C2-C3-N4 2°; N5-C6-S7-O8 51°; C6-S7-N10-C11 -54°; S7-N10-C11-N12 177°; C6-C16-N17-C18 -176°; hydrogen bond N17-H···O9 1.91 Å", "relative_energy_kj_per_mol": 9.2}
{"conformer": "5", "shape": "O1-C2-C3-N4 3°; N5-C6-S7-O8 55°; C6-S7-N10-C11 -54°; S7-N10-C11-N12 175°; C6-C16-N17-C18 -179°; hydrogen bond N17-H···O9 1.91 Å", "relative_energy_kj_per_mol": 9.3}

O=Cc1nncc(Cl)c1Cn1cc2ccccc2n1

{"conformer": "1", "shape": "O1-C2-C3-N4 -175°; C7-C9-C10-N11 -100°; C9-C10-N11-C12 -120°", "relative_energy_kj_per_mol": 0.0}
{"conformer": "2", "shape": "O1-C2-C3-N4 161°; C7-C9-C10-N11 79°; C9-C10-N11-C12 -130°", "relative_energy_kj_per_mol": 5.0}

O=Cc1nncn1CC(=O)c1ncncn1

{"conformer": "1", "shape": "O1-C2-C3-N4 180°; C6-N7-C8-C9 -110°; N7-C8-C9-O10 16°; C8-C9-C11-N12 -11°", "relative_energy_kj_per_mol": 0.0}
{"conformer": "2", "shape": "O1-C2-C3-N4 -180°; C6-N7-C8-C9 108°; N7-C8-C9-O10 -11°; C8-C9-C11-N12 -173°", "relative_energy_kj_per_mol": 0.0}
{"conformer": "3", "shape": "O1-C2-C3-N4 176°; C6-N7-C8-C9 -114°; N7-C8-C9-O10 -157°; C8-C9-C11-N12 -142°", "relative_energy_kj_per_mol": 9.0}

O=Cc1nnn(/C=C/[C@H]2CCC[C@H]3[C@H]4CCNCC[C@@H]4[C@H]32)n1

{"conformer": "1", "shape": "O1-C2-C3-N4 180°; N5-N6-C7-C8 -6°; C7-C8-C9-C10 119°", "relative_energy_kj_per_mol": 0.0}
{"conformer": "2", "shape": "O1-C2-C3-N4 0°; N5-N6-C7-C8 178°; C7-C8-C9-C10 119°", "relative_energy_kj_per_mol": 0.4}
{"conformer": "3", "shape": "O1-C2-C3-N4 180°; N5-N6-C7-C8 2°; C7-C8-C9-C10 -5°", "relative_energy_kj_per_mol": 0.7}
{"conformer": "4", "shape": "O1-C2-C3-N4 180°; N5-N6-C7-C8 -179°; C7-C8-C9-C10 -6°", "relative_energy_kj_per_mol": 2.4}
{"conformer": "5", "shape": "O1-C2-C3-N4 179°; N5-N6-C7-C8 2°; C7-C8-C9-C10 -4°", "relative_energy_kj_per_mol": 5.3}

O=Cc1nnn(/C=C/[C@H]2CCC[C@@H]3[C@@H]4CCNCC[C@H]4[C@H]32)n1

{"conformer": "1", "shape": "O1-C2-C3-N4 -180°; N5-N6-C7-C8 180°; C7-C8-C9-C10 3°; C8 on C9 axial; C14 on C13 equatorial; C20 on C21 equatorial", "relative_energy_kj_per_mol": 0.0}
{"conformer": "2", "shape": "O1-C2-C3-N4 -179°; N5-N6-C7-C8 9°; C7-C8-C9-C10 4°; C8 on C9 axial; C14 on C13 equatorial; C20 on C21 equatorial", "relative_energy_kj_per_mol": 3.1}
{"conformer": "3", "shape": "O1-C2-C3-N4 1°; N5-N6-C7-C8 -177°; C7-C8-C9-C10 127°; C8 on C9 axial; C14 on C13 equatorial; C20 on C21 equatorial", "relative_energy_kj_per_mol": 3.2}
{"conformer": "4", "shape": "O1-C2-C3-N4 0°; N5-N6-C7-C8 -180°; C7-C8-C9-C10 4°; C8 on C9 axial; C14 on C13 equatorial; C20 on C21 equatorial", "relative_energy_kj_per_mol": 3.4}
{"conformer": "5", "shape": "O1-C2-C3-N4 0°; N5-N6-C7-C8 3°; C7-C8-C9-C10 128°; C8 on C9 axial; C14 on C13 equatorial; C20 on C21 equatorial", "relative_energy_kj_per_mol": 5.2}

O=Cc1nnnc(COCn2cnc(/C=N/O)c2)c1[N+](=O)[O-]

{"conformer": "1", "shape": "O1-C2-C3-N4 -175°; N6-C7-C8-O9 -40°; C7-C8-O9-C10 -78°; C8-O9-C10-N11 71°; O9-C10-N11-C12 72°", "relative_energy_kj_per_mol": 0.0}
{"conformer": "2", "shape": "O1-C2-C3-N4 24°; N6-C7-C8-O9 -135°; C7-C8-O9-C10 90°; C8-O9-C10-N11 -59°; O9-C10-N11-C12 110°; hydrogen bond O17-H···O1 2.14 Å", "relative_energy_kj_per_mol": 3.7}
{"conformer": "3", "shape": "O1-C2-C3-N4 -161°; N6-C7-C8-O9 -133°; C7-C8-O9-C10 -154°; C8-O9-C10-N11 -62°; O9-C10-N11-C12 108°", "relative_energy_kj_per_mol": 8.3}
{"conformer": "4", "shape": "O1-C2-C3-N4 -162°; N6-C7-C8-O9 -132°; C7-C8-O9-C10 -154°; C8-O9-C10-N11 -64°; O9-C10-N11-C12 -75°", "relative_energy_kj_per_mol": 9.7}